Calculated vibrations (gas phase, harmonic):

**C=CC[C@H](O)[C@H](O)c1ccc(Cl)cc1, C11H13ClO2**

Frequencies (harmonic, cm-1): 26, 48, 74, 100, 125, 155, 171, 208, 250, 280, 299, 329, 349, 398, 416, 427, 445, 471, 497, 558, 600, 638, 655, 732, 752, 815, 842, 853, 881, 941, 945, 966, 983, 987, 1026, 1035, 1060, 1078, 1111, 1120, 1126, 1135, 1198, 1216, 1232, 1245, 1284, 1304, 1322, 1324, 1340, 1365, 1389, 1414, 1444, 1450, 1462, 1490, 1531, 1621, 1646, 1694, 2991, 3027, 3043, 3094, 3136, 3145, 3183, 3207, 3211, 3224, 3235, 3804, 3843
Zero-point energy: 574.3 kJ/mol
Entropy at 298.15 K (vibrations below 60 cm^-1 counted as 60): 491.3 J/(mol K)
Rotational constants (GHz): 0.972, 0.350, 0.297

**C=CC[C@H](O)[C@@H](O)c1ccc(Cl)cc1, C11H13ClO2**

Frequencies (harmonic, cm-1): 34, 45, 60, 83, 120, 155, 177, 238, 273, 297, 325, 337, 400, 411, 416, 438, 478, 492, 533, 546, 560, 641, 707, 732, 742, 836, 844, 856, 874, 897, 953, 962, 986, 994, 1026, 1035, 1037, 1094, 1115, 1119, 1125, 1165, 1193, 1219, 1229, 1253, 1284, 1308, 1315, 1323, 1340, 1363, 1399, 1424, 1426, 1447, 1456, 1489, 1532, 1624, 1649, 1685, 2991, 3052, 3069, 3104, 3140, 3155, 3173, 3198, 3212, 3214, 3236, 3759, 3772
Zero-point energy: 575.4 kJ/mol
Entropy at 298.15 K (vibrations below 60 cm^-1 counted as 60): 490.4 J/(mol K)
Rotational constants (GHz): 1.253, 0.286, 0.252

**C=CC[C@H](O)[C@@H](O)c1ccco1, C9H12O3**

Frequencies (harmonic, cm-1): 39, 52, 87, 103, 126, 203, 228, 275, 326, 368, 404, 418, 440, 489, 530, 544, 610, 672, 739, 746, 790, 829, 869, 883, 897, 901, 949, 961, 992, 1021, 1032, 1044, 1095, 1109, 1125, 1163, 1178, 1216, 1238, 1246, 1277, 1290, 1308, 1322, 1365, 1394, 1409, 1426, 1456, 1457, 1488, 1552, 1650, 1686, 2996, 3054, 3077, 3107, 3139, 3160, 3235, 3261, 3278, 3294, 3762, 3783
Zero-point energy: 521.3 kJ/mol
Entropy at 298.15 K (vibrations below 60 cm^-1 counted as 60): 448.0 J/(mol K)
Rotational constants (GHz): 1.519, 0.663, 0.509

**C=CCC[C@H](O)[C@H](O)C(=O)OC, C8H14O4**

Frequencies (harmonic, cm-1): 27, 50, 69, 77, 107, 123, 152, 184, 196, 247, 265, 337, 357, 373, 398, 428, 444, 461, 498, 624, 660, 719, 795, 813, 863, 931, 940, 946, 971, 1020, 1027, 1048, 1058, 1119, 1136, 1167, 1186, 1214, 1222, 1248, 1255, 1296, 1312, 1321, 1337, 1354, 1372, 1418, 1436, 1448, 1458, 1483, 1487, 1494, 1498, 1508, 1695, 1786, 3021, 3039, 3060, 3069, 3075, 3095, 3099, 3131, 3145, 3153, 3188, 3236, 3745, 3789
Zero-point energy: 576.0 kJ/mol
Entropy at 298.15 K (vibrations below 60 cm^-1 counted as 60): 489.8 J/(mol K)
Rotational constants (GHz): 1.190, 0.617, 0.479

**C=CCC[C@H](O)[C@@H](O)C(=O)OC, C8H14O4**

Frequencies (harmonic, cm-1): 36, 51, 66, 80, 90, 133, 151, 180, 208, 249, 252, 306, 360, 378, 398, 434, 455, 508, 517, 628, 654, 720, 790, 851, 881, 917, 939, 945, 965, 1018, 1026, 1046, 1055, 1121, 1122, 1165, 1186, 1215, 1222, 1247, 1264, 1285, 1315, 1320, 1343, 1357, 1373, 1408, 1436, 1454, 1458, 1486, 1488, 1494, 1498, 1508, 1694, 1786, 3025, 3030, 3040, 3071, 3081, 3096, 3102, 3132, 3145, 3156, 3188, 3235, 3727, 3787
Zero-point energy: 576.3 kJ/mol
Entropy at 298.15 K (vibrations below 60 cm^-1 counted as 60): 490.4 J/(mol K)
Rotational constants (GHz): 1.444, 0.527, 0.430

**C=CCC[C@H](O)[C@H](O)C(F)(F)F, C7H11F3O2**

Frequencies (harmonic, cm-1): 31, 42, 89, 120, 144, 151, 232, 240, 262, 321, 337, 359, 414, 435, 464, 488, 493, 537, 572, 629, 667, 768, 822, 836, 895, 945, 951, 983, 1028, 1038, 1069, 1111, 1142, 1163, 1181, 1201, 1241, 1253, 1261, 1301, 1322, 1324, 1354, 1366, 1409, 1426, 1443, 1452, 1462, 1479, 1493, 1687, 2994, 3030, 3051, 3076, 3085, 3106, 3139, 3147, 3235, 3766, 3793
Zero-point energy: 477.6 kJ/mol
Entropy at 298.15 K (vibrations below 60 cm^-1 counted as 60): 461.1 J/(mol K)
Rotational constants (GHz): 1.823, 0.508, 0.465